**Bonds broken and formed (computed, gas phase, 298.15 K, bond dissociation enthalpies in kJ/mol, ±2 kJ/mol)**

O=[N+]([O-])CCc1ccccc1 + N (ammonia) -> N[N+](=O)[O-] + CCc1ccccc1 (ethylbenzene)
Broken: N-C in O=[N+]([O-])CCc1ccccc1 262, N-H in N (ammonia) 449
Formed: N-N in N[N+](=O)[O-] 215, C-H in CCc1ccccc1 (ethylbenzene) 426
ΔH = 711 - 641 = 70 kJ/mol